# Enthalpies of isomers of C16H15NO2 (calculated, isolated molecules, 298.15 K, from a machine-learned potential, ±0.3 kcal/mol)

isomer: ΔH relative to the lowest isomer listed (kcal/mol)
COC(=O)Cc1cccc(/C=C\c2cccnc2)c1: 0.9
COC(=O)Cc1cccc(/C=C/c2cccnc2)c1: 0.0